Conformers of N#CCCO/C=C/B(O)O (computed, isolated molecules, atoms numbered as in the SMILES, hydrogens last, ±0.4 kJ/mol)

{"conformer": "1", "shape": "C2-C3-C4-O5 180°; C3-C4-O5-C6 180°; C4-O5-C6-C7 0°; C6-C7-B8-O9 -1°; C7-B8-O9-H17 180°", "relative_energy_kj_per_mol": 0.0}
{"conformer": "2", "shape": "C2-C3-C4-O5 66°; C3-C4-O5-C6 -179°; C4-O5-C6-C7 -1°; C6-C7-B8-O9 -178°; C7-B8-O9-H17 0°", "relative_energy_kj_per_mol": 2.8}
{"conformer": "3", "shape": "C2-C3-C4-O5 66°; C3-C4-O5-C6 -180°; C4-O5-C6-C7 -1°; C6-C7-B8-O9 2°; C7-B8-O9-H17 0°", "relative_energy_kj_per_mol": 6.5}